## Conformers (computed, isolated molecules, atoms numbered as in the SMILES, hydrogens last, ±0.1 kcal/mol)

### C[Si](C)(C)C/C(CO)=N/O

conformer	shape	energy above the lowest (kcal/mol)
1	C1-Si2-C5-C6 -56°; Si2-C5-C6-C7 -76°; C5-C6-C7-O8 113°; C6-C7-O8-H24 61°; C6-N9-O10-H25 -178°; hydrogen bond O8-H···O10 2.08 Å	0.00
2	C1-Si2-C5-C6 63°; Si2-C5-C6-C7 80°; C5-C6-C7-O8 119°; C6-C7-O8-H24 59°; C6-N9-O10-H25 179°; hydrogen bond O8-H···O10 2.07 Å	1.07
3	C1-Si2-C5-C6 63°; Si2-C5-C6-C7 179°; C5-C6-C7-O8 118°; C6-C7-O8-H24 60°; C6-N9-O10-H25 -179°; hydrogen bond O8-H···O10 2.07 Å	1.99

### C[Si](C)(C)C/C(CO)=N\O

conformer	shape	energy above the lowest (kcal/mol)
1	C1-Si2-C5-C6 -58°; Si2-C5-C6-C7 93°; C5-C6-C7-O8 -173°; C6-C7-O8-H24 -10°; C6-N9-O10-H25 -178°; hydrogen bond O8-H···N9 2.04 Å	0.00
2	C1-Si2-C5-C6 63°; Si2-C5-C6-C7 92°; C5-C6-C7-O8 63°; C6-C7-O8-H24 65°; C6-N9-O10-H25 -179°	0.89
3	C1-Si2-C5-C6 -5°; Si2-C5-C6-C7 104°; C5-C6-C7-O8 -58°; C6-C7-O8-H24 -68°; C6-N9-O10-H25 -178°	1.32

### C[Si](C)(C)C/C(O)=N/O

conformer	shape	energy above the lowest (kcal/mol)
1	C1-Si2-C5-C6 165°; Si2-C5-C6-O7 67°; C5-C6-O7-H21 -179°; C6-N8-O9-H22 178°; hydrogen bond O7-H···O9 1.93 Å	0.00
2	C1-Si2-C5-C6 -179°; Si2-C5-C6-O7 180°; C5-C6-O7-H21 -180°; C6-N8-O9-H22 -180°; hydrogen bond O7-H···O9 1.94 Å	0.62
3	C1-Si2-C5-C6 -62°; Si2-C5-C6-O7 -180°; C5-C6-O7-H21 0°; C6-N8-O9-H22 -180°	6.87
4	C1-Si2-C5-C6 -179°; Si2-C5-C6-O7 74°; C5-C6-O7-H21 0°; C6-N8-O9-H22 179°	7.09
5	C1-Si2-C5-C6 62°; Si2-C5-C6-O7 73°; C5-C6-O7-H21 -5°; C6-N8-O9-H22 0°	7.99

### Cc1ccc(/C(CBr)=N/O)cc1

conformer	shape	energy above the lowest (kcal/mol)
1	C4-C5-C6-C7 -161°; C5-C6-C7-Br8 -90°; C6-N9-O10-H20 -180°	0.00
2	C4-C5-C6-C7 -159°; C5-C6-C7-Br8 -90°; C6-N9-O10-H20 -179°	0.07
3	C4-C5-C6-C7 30°; C5-C6-C7-Br8 82°; C6-N9-O10-H20 -178°	0.91

### Cc1ccc(/C(CBr)=N\O)cc1

conformer	shape	energy above the lowest (kcal/mol)
1	C4-C5-C6-C7 -46°; C5-C6-C7-Br8 -67°; C6-N9-O10-H20 -177°	0.00
2	C4-C5-C6-C7 144°; C5-C6-C7-Br8 89°; C6-N9-O10-H20 -176°	0.54

### Cc1ccc(/C(CC2CC2)=N/O)cc1

conformer	shape	energy above the lowest (kcal/mol)
1	C4-C5-C6-C7 -172°; C5-C6-C7-C8 75°; C6-C7-C8-C9 80°; C6-N11-O12-H27 -177°	0.00
2	C4-C5-C6-C7 -165°; C5-C6-C7-C8 71°; C6-C7-C8-C9 149°; C6-N11-O12-H27 -177°	0.02
3	C4-C5-C6-C7 0°; C5-C6-C7-C8 80°; C6-C7-C8-C9 154°; C6-N11-O12-H27 -178°	0.03
4	C4-C5-C6-C7 -35°; C5-C6-C7-C8 -93°; C6-C7-C8-C9 151°; C6-N11-O12-H27 177°	0.33
5	C4-C5-C6-C7 -170°; C5-C6-C7-C8 -103°; C6-C7-C8-C9 158°; C6-N11-O12-H27 178°	0.61